Isomers of C5H12ClO2PS, computed (isolated molecules, 298.15 K, ±0.02 eV)

isomer: relative enthalpy (eV)
CP(C)C[C@@H](Cl)S(C)(=O)=O: 0.093
CP(C)[C@@H](Cl)CS(C)(=O)=O: 0.000